A relaxed molecule, calculated positions (bohr). Atoms in no particular order

Positions:
H1 -1.757 -1.040 0.105
H2 -3.274 0.263 -5.306
H3 -4.934 3.439 -1.663
B4 6.001 -1.450 4.088
C5 -3.468 -0.913 -3.627
H6 -0.376 3.520 -3.240
C7 -6.047 -0.486 -2.334
H8 -6.575 -2.100 -1.171
C9 -2.188 0.374 -1.324
C10 2.277 2.058 -0.730
C11 3.093 0.278 1.202
H12 1.733 -1.148 1.823
O13 8.487 -1.927 4.565
H14 4.945 -3.786 6.697
C15 -0.019 2.082 -1.816
C16 -4.785 1.602 -0.738
H17 -5.320 1.796 1.235
H18 9.539 -0.906 3.502
H19 3.683 3.436 -1.283
H20 -2.895 -2.835 -4.080
N21 5.318 0.380 2.138
H22 -7.640 0.038 -3.518
O23 4.203 -2.673 5.474

Bonds of each atom but hydrogen, with their lengths:
B4: O13 2.576, N21 2.760, O23 2.579
C5: H2 2.059, C7 2.916, C9 2.932, H20 2.056
C7: C5 2.916, H8 2.058, C16 2.915, H22 2.053
C9: H1 2.056, C5 2.932, C15 2.804, C16 2.932
C10: C11 2.751, C15 2.540, H19 2.045
C11: C10 2.751, H12 2.066, N21 2.416
O13: B4 2.576, H18 1.811
C15: H6 2.055, C9 2.804, C10 2.540
C16: H3 2.062, C7 2.915, C9 2.932, H17 2.053
N21: B4 2.760, C11 2.416
O23: B4 2.579, H14 1.812

Double bonds: C10=C15, C11=N21

N21=C11 E: B4 and C10 on opposite sides
C10=C15 Z: C11 and C9 on the same side

SMILES: OB(O)/N=C/C=C\C1CCC1

Atoms in the order of the SMILES: O13, B4, O23, N21, C11, C10, C15, C9, C5, C7, C16